Geometry, computed (isolated molecules, Å, at the energy minimum)

CC(=O)Nc1cc(C(C)(C)C)cc(C(C)(C)C)c1, C16H25NO:

43
CC(=O)Nc1cc(C(C)(C)C)cc(C(C)(C)C)c1 C16H25NO
C 0.133 2.388 4.857
C -0.062 1.289 3.839
O -0.379 0.164 4.175
N 0.160 1.670 2.545
C 0.084 0.896 1.370
C -0.194 -0.462 1.372
C -0.249 -1.162 0.160
C -0.566 -2.655 0.200
C -0.617 -3.274 -1.194
C -1.928 -2.865 0.870
C 0.514 -3.379 1.012
C -0.018 -0.478 -1.026
C 0.263 0.896 -1.045
C 0.511 1.590 -2.381
C 0.752 3.089 -2.221
C 1.745 0.973 -3.049
C -0.707 1.397 -3.292
C 0.309 1.571 0.163
H 0.301 3.369 4.416
H 0.985 2.128 5.481
H -0.747 2.424 5.495
H 0.405 2.634 2.405
H -0.367 -0.956 2.312
H -1.388 -2.812 -1.810
H 0.340 -3.185 -1.710
H -0.850 -4.336 -1.107
H -2.162 -3.930 0.912
H -1.939 -2.476 1.887
H -2.715 -2.363 0.306
H 0.570 -2.998 2.030
H 0.291 -4.446 1.061
H 1.493 -3.253 0.548
H -0.058 -1.012 -1.963
H -0.107 3.586 -1.768
H 0.917 3.534 -3.202
H 1.633 3.292 -1.612
H 2.629 1.110 -2.426
H 1.614 -0.096 -3.217
H 1.926 1.448 -4.014
H -0.538 1.890 -4.250
H -1.600 1.826 -2.836
H -0.901 0.343 -3.485
H 0.520 2.632 0.194

Rotational constants (GHz): 0.434, 0.317, 0.199

CC(=O)Nc1cc(Cl)cc(C=O)c1, C9H8ClNO2:

21
CC(=O)Nc1cc(Cl)cc(C=O)c1 C9H8ClNO2
C -0.883 -1.732 3.316
C -0.109 -1.606 2.027
O 0.776 -2.375 1.716
N -0.486 -0.527 1.261
C 0.042 -0.098 0.036
C 1.078 -0.770 -0.622
C 1.530 -0.273 -1.837
Cl 2.806 -1.108 -2.651
C 0.992 0.866 -2.416
C -0.037 1.521 -1.746
C -0.629 2.738 -2.346
O -1.527 3.373 -1.843
C -0.511 1.047 -0.530
H -0.819 -2.760 3.656
H -0.430 -1.087 4.068
H -1.927 -1.445 3.201
H -1.238 0.032 1.621
H 1.512 -1.656 -0.193
H 1.362 1.231 -3.363
H -0.190 3.043 -3.312
H -1.314 1.586 -0.042

Rotational constants (GHz): 0.771, 0.489, 0.300

CC(=O)Nc1cc(S)cc(Br)c1, C8H8BrNOS:

20
CC(=O)Nc1cc(S)cc(Br)c1 C8H8BrNOS
C -0.956 -1.771 2.987
C -1.083 -0.990 1.702
O -2.151 -0.582 1.292
N 0.114 -0.765 1.069
C 0.365 -0.021 -0.093
C -0.644 0.582 -0.841
C -0.304 1.304 -1.984
S -1.528 2.088 -2.979
C 1.023 1.434 -2.390
C 2.003 0.820 -1.626
Br 3.810 0.977 -2.150
C 1.701 0.096 -0.487
H -0.770 -1.075 3.805
H -0.145 -2.496 2.958
H -1.896 -2.278 3.175
H 0.928 -1.154 1.513
H -1.669 0.481 -0.528
H -2.576 1.722 -2.236
H 1.285 1.995 -3.275
H 2.491 -0.368 0.088

Rotational constants (GHz): 0.727, 0.323, 0.224

CC(=O)Nc1cc([N+](=O)[O-])cc(C(C)(C)C)c1, C12H16N2O3:

33
CC(=O)Nc1cc([N+](=O)[O-])cc(C(C)(C)C)c1 C12H16N2O3
C 1.587 1.529 -4.415
C 0.836 1.101 -3.178
O -0.363 0.909 -3.181
N 1.635 0.924 -2.076
C 1.276 0.465 -0.799
C 2.308 0.311 0.128
C 1.984 -0.138 1.390
N 3.072 -0.306 2.364
O 2.780 -0.716 3.477
O 4.207 -0.026 2.001
C 0.687 -0.443 1.779
C -0.340 -0.290 0.854
C -1.793 -0.610 1.191
C -1.955 -1.073 2.636
C -2.286 -1.726 0.263
C -2.650 0.643 0.983
C -0.035 0.166 -0.434
H 1.869 0.639 -4.977
H 2.487 2.096 -4.187
H 0.923 2.126 -5.032
H 2.614 1.114 -2.204
H 3.336 0.533 -0.115
H 0.516 -0.790 2.784
H -3.007 -1.281 2.830
H -1.631 -0.308 3.343
H -1.393 -1.986 2.833
H -2.231 -1.429 -0.784
H -3.324 -1.967 0.493
H -1.686 -2.627 0.393
H -2.323 1.448 1.642
H -2.597 1.001 -0.044
H -3.693 0.418 1.208
H -0.811 0.294 -1.169

Rotational constants (GHz): 0.486, 0.367, 0.219